Vibrations, computed (gas phase, harmonic):

**C#C[C@H]1CCC[C@H](N)O1, C7H11NO**

Vibrational wavenumbers, cm⁻¹: 109, 113, 191, 249, 311, 320, 359, 402, 423, 502, 521, 587, 642, 670, 690, 792, 849, 861, 882, 924, 954, 988, 1036, 1064, 1095, 1112, 1163, 1205, 1229, 1278, 1300, 1332, 1361, 1372, 1380, 1386, 1396, 1460, 1479, 1487, 1504, 1672, 2165, 3023, 3035, 3041, 3046, 3082, 3092, 3102, 3105, 3460, 3507, 3594
Zero-point energy: 4.705 eV
Entropy at 298.15 K (vibrations below 60 cm^-1 counted as 60): 375.6 J/(mol K)
Rotational constants (GHz): 2.318, 1.444, 1.149

**CC(=O)C[C@H]1CCC=C1c1cccs1, C12H14OS**

Vibrational wavenumbers, cm⁻¹: 31, 36, 50, 93, 100, 107, 143, 168, 220, 261, 291, 352, 396, 438, 473, 483, 570, 594, 629, 651, 671, 707, 759, 796, 819, 828, 844, 858, 858, 880, 913, 915, 942, 975, 989, 1014, 1027, 1068, 1096, 1101, 1106, 1174, 1187, 1209, 1234, 1247, 1272, 1283, 1316, 1330, 1350, 1368, 1386, 1390, 1404, 1454, 1474, 1477, 1486, 1490, 1507, 1559, 1672, 1772, 3016, 3019, 3044, 3054, 3064, 3078, 3083, 3114, 3117, 3163, 3186, 3209, 3226, 3255
Zero-point energy: 6.256 eV
Entropy at 298.15 K (vibrations below 60 cm^-1 counted as 60): 494.0 J/(mol K)
Rotational constants (GHz): 0.990, 0.379, 0.303